Enthalpies of isomers (calculated, gas phase, 298.15 K)

C4H7BrS (±0.007 eV)

| isomer | relative enthalpy (eV) |
| --- | --- |
| CS/C=C\CBr | 0.000 |
| CS/C=C/CBr | 0.019 |

C18H12FN3S (±0.014 eV)

| isomer | relative enthalpy (eV) |
| --- | --- |
| N#Cc1ccc(F)cc1SC/C=N/c1cc2ccccc2cn1 | 0.000 |
| N#Cc1ccc(F)cc1SC/C=N\c1cc2ccccc2cn1 | 0.039 |

C6H9BrN2OS (±0.02 eV)

| isomer | relative enthalpy (eV) |
| --- | --- |
| COc1sc(Br)nc1N(C)C | 0.000 |
| CC[C@](C)(S)c1nnoc1Br | 0.531 |